Computed bond strengths of C=Cc1cn(CO)cn1 (gas phase, 298.15 K, ±0.5 kcal/mol):

| bond | radicals formed | bond dissociation enthalpy (kcal/mol) |
| --- | --- | --- |
| C-N | C=CC1=C[N]C=N1 + [CH2]O | 75.7 |
| C-O | [CH2]n1cnc(C=C)c1 + hydroxyl radical, [OH] | 90.4 |
| C-H | C=Cc1cn([CH]O)cn1 + hydrogen atom, [H] | 94.8 |
| O-H | C=Cc1cn(C[O])cn1 + hydrogen atom, [H] | 106.8 |
| C-H | C=[C]c1cn(CO)cn1 + hydrogen atom, [H] | 107.2 |
| C-H | [CH]=Cc1cn(CO)cn1 + hydrogen atom, [H] | 112.2 |
| C-H | C=Cc1cn(CO)[c]n1 + hydrogen atom, [H] | 116.2 |
| C-H | C=Cc1[c]n(CO)cn1 + hydrogen atom, [H] | 120.2 |
| C-C | vinyl radical, [CH]=C + OCn1c[c]nc1 | 122.7 |